Distorted molecules, calculated forces (eV/Å, ±0.009) and positions (Å). Atoms in the order of the SMILES, hydrogens last

CC[C@H]1CC[C@H]1S(C)(=O)=O

Energy above the relaxed shape: 0.429 eV

atom Fx Fy Fz x y z
C1 -0.667 -0.476 1.016 0.979 -0.293 -2.684
C2 0.296 1.346 -1.126 0.981 0.749 -1.553
C3 1.361 -1.230 0.228 1.160 0.217 -0.171
C4 -0.885 -1.613 0.308 1.347 1.162 1.033
C5 -2.906 4.104 -1.970 0.615 0.034 1.915
C6 0.551 -0.408 -1.112 0.065 -0.587 0.627
S7 0.047 0.645 1.014 -1.582 -0.124 0.156
C8 0.432 -0.406 1.619 -2.571 -0.956 1.321
O9 0.168 -0.271 -0.765 -1.915 -0.646 -1.125
O10 0.095 0.145 -0.220 -1.738 1.279 0.426
H11 -0.029 0.117 -0.194 0.860 0.176 -3.649
H12 -0.047 0.106 0.015 1.898 -0.884 -2.686
H13 0.517 0.305 -0.294 0.122 -0.979 -2.514
H14 -0.624 -0.696 0.411 1.806 1.490 -1.768
H15 0.098 -0.176 -0.158 0.065 1.354 -1.583
H16 -0.622 0.371 0.132 2.047 -0.468 -0.203
H17 -0.233 0.384 0.277 0.729 2.031 0.894
H18 0.414 0.180 0.005 2.350 1.409 1.324
H19 2.397 -2.313 1.876 1.246 -0.569 2.397
H20 0.482 -0.359 -0.035 -0.167 0.456 2.570
H21 -0.133 0.261 0.076 0.131 -1.677 0.511
H22 -0.177 -0.072 -0.141 -3.594 -0.659 1.134
H23 -0.314 -0.523 -1.045 -2.276 -0.587 2.346
H24 -0.222 0.580 0.082 -2.418 -2.046 1.225

Bond to hydrogen, length, relaxed length, force on H away from its neighbour:
C1–H11 1.080 1.089 0.227
C1–H12 1.093 1.090 -0.097
C1–H13 1.111 1.090 -0.632
C2–H14 1.130 1.094 -0.991
C2–H15 1.098 1.091 -0.174
C3–H16 1.121 1.093 -0.723
C4–H17 1.075 1.087 0.408
C4–H18 1.073 1.087 0.430
C5–H19 0.997 1.088 3.823
C5–H20 1.104 1.088 -0.499
C6–H21 1.098 1.090 -0.275
C8–H22 1.082 1.088 0.172
C8–H23 1.129 1.087 -1.202
C8–H24 1.105 1.085 -0.610

C[Si](C)(C)CO/C=C/CCO

Energy above the relaxed shape: 1.366 eV

atom Fx Fy Fz x y z
C1 2.066 0.401 -1.236 -2.934 2.147 -0.434
Si2 0.107 -0.862 -0.947 -1.808 0.937 -1.343
C3 -1.567 1.976 0.666 -1.031 1.692 -2.932
C4 -1.389 2.607 2.166 -2.752 -0.689 -1.814
C5 -0.424 -0.690 -2.757 -0.385 0.464 -0.161
O6 -6.386 3.043 -3.065 0.545 -0.466 -0.807
C7 5.606 -2.586 3.671 1.548 -0.841 -0.207
C8 -1.581 2.060 0.007 1.930 -0.596 1.061
C9 1.040 -0.831 -0.040 3.126 -1.082 1.700
C10 0.361 -3.072 0.035 2.836 -1.979 2.854
O11 0.947 -0.209 0.406 2.120 -1.366 3.893
H12 0.008 -0.002 -0.023 -2.383 3.054 -0.176
H13 -0.839 -0.814 1.563 -3.313 1.748 0.446
H14 -0.960 0.273 -0.560 -3.712 2.428 -1.094
H15 -0.312 -1.380 -0.465 -0.487 2.652 -2.639
H16 0.118 0.105 -0.095 -0.402 0.986 -3.460
H17 1.285 -0.826 0.768 -1.890 2.078 -3.600
H18 0.466 -1.207 -0.736 -2.026 -1.303 -2.258
H19 0.831 -0.588 0.101 -3.640 -0.400 -2.423
H20 0.527 -0.043 -1.210 -3.148 -1.068 -0.822
H21 1.608 1.683 0.290 0.050 1.360 0.133
H22 -0.741 -1.501 1.923 -0.778 0.098 0.720
H23 0.005 0.166 0.103 2.149 -1.534 -0.804
H24 -0.036 -0.463 -0.542 1.380 0.145 1.670
H25 0.214 1.024 0.115 3.791 -0.335 2.077
H26 0.453 -0.629 -0.318 3.704 -1.612 0.967
H27 0.506 1.553 0.703 2.311 -2.944 2.458
H28 -0.530 0.419 -0.203 3.780 -2.363 3.303
H29 -1.381 0.393 -0.321 1.274 -1.191 3.539

Bond to hydrogen, length, relaxed length, force on H away from its neighbour:
C1–H12 1.092 1.092 -0.003
C1–H13 1.038 1.091 1.945
C1–H14 1.058 1.090 1.128
C3–H15 1.142 1.091 -1.428
C3–H16 1.083 1.090 0.046
C3–H17 1.155 1.092 -1.676
C4–H18 1.049 1.090 1.340
C4–H19 1.115 1.090 -0.869
C4–H20 1.133 1.091 -1.229
C5–H21 1.038 1.097 2.208
C5–H22 1.032 1.098 2.457
C7–H23 1.094 1.082 -0.159
C8–H24 1.106 1.082 -0.591
C9–H25 1.069 1.092 0.889
C9–H26 1.073 1.092 0.772
C10–H27 1.168 1.093 -1.749
C10–H28 1.114 1.088 -0.676
O11–H29 0.934 0.959 1.447

C#CC/C=C/[Si](C)(C)C

Energy above the relaxed shape: 4.163 eV

atom Fx Fy Fz x y z
C1 -27.771 -26.548 -24.898 -1.280 -0.905 -4.247
C2 24.784 23.697 22.218 -0.678 -0.327 -3.709
C3 -0.008 0.044 0.010 0.207 0.498 -2.885
C4 -0.003 0.063 -0.103 0.279 0.002 -1.463
C5 0.008 -0.055 0.051 0.026 0.751 -0.384
Si6 -0.004 0.012 -0.047 0.136 0.131 1.369
C7 -0.013 -0.010 -0.007 -1.531 0.315 2.193
C8 -0.002 0.001 -0.003 1.396 1.153 2.296
C9 -0.014 0.012 0.003 0.650 -1.664 1.361
H10 2.942 2.772 2.665 -2.054 -1.636 -4.946
H11 0.004 0.016 0.026 1.206 0.483 -3.328
H12 0.036 -0.019 0.023 -0.136 1.532 -2.897
H13 0.005 0.005 0.024 0.559 -1.042 -1.354
H14 0.003 0.018 -0.005 -0.264 1.786 -0.563
H15 -0.003 -0.004 0.020 -1.489 -0.009 3.233
H16 0.012 0.005 0.001 -2.289 -0.283 1.684
H17 0.003 0.007 -0.001 -1.863 1.354 2.181
H18 0.005 -0.001 0.001 2.384 1.060 1.844
H19 0.004 -0.003 0.019 1.469 0.834 3.337
H20 -0.003 -0.001 -0.002 1.126 2.210 2.291
H21 0.011 -0.002 -0.009 1.624 -1.799 0.890
H22 0.004 0.000 0.001 -0.073 -2.284 0.829
H23 -0.002 -0.010 0.013 0.722 -2.039 2.383

Bond to hydrogen, length, relaxed length, force on H away from its neighbour:
C1–H10 1.274 1.061 -4.842
C3–H11 1.093 1.093 -0.007
C3–H12 1.089 1.089 -0.030
C4–H13 1.086 1.086 -0.001
C5–H14 1.090 1.090 0.017
C7–H15 1.090 1.090 0.020
C7–H16 1.091 1.091 -0.012
C7–H17 1.091 1.091 0.006
C8–H18 1.090 1.090 0.004
C8–H19 1.091 1.091 0.019
C8–H20 1.091 1.091 0.000
C9–H21 1.090 1.090 0.014
C9–H22 1.091 1.091 -0.003
C9–H23 1.091 1.091 0.015

C[N+](C)([O-])CCBr

Energy above the relaxed shape: 1.158 eV

atom Fx Fy Fz x y z
C1 -0.905 -4.391 0.155 -0.075 -1.780 0.082
N2 -2.353 2.025 3.649 0.205 -0.430 0.294
C3 -0.266 -1.113 -2.766 1.476 -0.045 -0.233
O4 0.412 -0.103 -1.207 0.202 -0.240 1.736
C5 1.028 0.149 -0.035 -1.003 0.356 -0.184
C6 5.415 -3.023 2.617 -0.890 1.847 0.153
Br7 0.018 0.367 -0.497 0.009 2.896 -1.143
H8 1.722 1.143 -0.690 -1.043 -2.162 0.591
H9 -0.538 0.516 0.050 0.761 -2.400 0.467
H10 -0.126 0.280 -0.240 -0.142 -2.037 -0.976
H11 0.609 -0.231 0.578 2.185 -0.752 0.128
H12 0.198 0.758 0.034 1.705 0.954 0.026
H13 0.553 0.889 1.030 1.372 -0.262 -1.347
H14 -0.191 -0.047 -0.905 -1.039 0.221 -1.244
H15 0.579 0.751 0.077 -1.867 -0.176 0.259
H16 -1.305 -0.294 -2.425 -0.293 1.922 1.195
H17 -4.848 2.325 0.575 -1.801 2.140 0.325

Bond to hydrogen, length, relaxed length, force on H away from its neighbour:
C1–H8 1.158 1.084 -2.119
C1–H9 1.110 1.084 -0.676
C1–H10 1.091 1.090 0.175
C3–H11 1.064 1.084 0.755
C3–H12 1.057 1.083 0.768
C3–H13 1.140 1.089 -1.227
C5–H14 1.069 1.089 0.910
C5–H15 1.107 1.088 -0.782
C6–H16 1.203 1.086 -2.766
C6–H17 0.972 1.084 5.345